Conformers (calculated, gas phase, atoms numbered as in the SMILES, hydrogens last, from a machine-learned potential, ±0.1 kcal/mol)

**CC(C)(C)c1cccc(CCC#N)c1**

conformer: shape, relative energy (kcal/mol)
- 1: C1-C2-C5-C6 -2°; C8-C9-C10-C11 -91°; C9-C10-C11-C12 -64°, 0.00
- 2: C1-C2-C5-C6 -60°; C8-C9-C10-C11 93°; C9-C10-C11-C12 65°, 0.10
- 3: C1-C2-C5-C6 -121°; C8-C9-C10-C11 -90°; C9-C10-C11-C12 180°, 0.50
- 4: C1-C2-C5-C6 179°; C8-C9-C10-C11 -90°; C9-C10-C11-C12 65°, 0.65
- 5: C1-C2-C5-C6 -1°; C8-C9-C10-C11 -95°; C9-C10-C11-C12 63°, 0.71

**CC(C)(C)c1cccc(CCC=O)c1**

- 1: C1-C2-C5-C6 -1°; C8-C9-C10-C11 -86°; C9-C10-C11-C12 -76°; C10-C11-C12-O13 -12°, 0.00
- 2: C1-C2-C5-C6 179°; C8-C9-C10-C11 83°; C9-C10-C11-C12 75°; C10-C11-C12-O13 12°, 0.21
- 3: C1-C2-C5-C6 -121°; C8-C9-C10-C11 -90°; C9-C10-C11-C12 180°; C10-C11-C12-O13 0°, 0.31
- 4: C1-C2-C5-C6 0°; C8-C9-C10-C11 -93°; C9-C10-C11-C12 76°; C10-C11-C12-O13 13°, 0.48
- 5: C1-C2-C5-C6 -180°; C8-C9-C10-C11 -94°; C9-C10-C11-C12 77°; C10-C11-C12-O13 12°, 0.50

**CC(C)(C)c1cccc(CCCO)c1**

- 1: C1-C2-C5-C6 -60°; C8-C9-C10-C11 -80°; C9-C10-C11-C12 -60°; C10-C11-C12-O13 -60°; C11-C12-O13-H33 -179°, 0.00
- 2: C1-C2-C5-C6 -121°; C8-C9-C10-C11 -102°; C9-C10-C11-C12 62°; C10-C11-C12-O13 61°; C11-C12-O13-H33 -180°, 0.09
- 3: C1-C2-C5-C6 -60°; C8-C9-C10-C11 -97°; C9-C10-C11-C12 62°; C10-C11-C12-O13 58°; C11-C12-O13-H33 66°, 0.38
- 4: C1-C2-C5-C6 -60°; C8-C9-C10-C11 -113°; C9-C10-C11-C12 52°; C10-C11-C12-O13 56°; C11-C12-O13-H33 -81°, 0.47
- 5: C1-C2-C5-C6 1°; C8-C9-C10-C11 93°; C9-C10-C11-C12 -178°; C10-C11-C12-O13 -62°; C11-C12-O13-H33 179°, 0.70

**CC(C)(C)c1cccc(CCCl)c1**

- 1: C1-C2-C5-C6 -121°; C8-C9-C10-C11 -90°; C9-C10-C11-Cl12 179°, 0.00
- 2: C1-C2-C5-C6 -61°; C8-C9-C10-C11 90°; C9-C10-C11-Cl12 180°, 0.02
- 3: C1-C2-C5-C6 -2°; C8-C9-C10-C11 -84°; C9-C10-C11-Cl12 -68°, 0.37
- 4: C1-C2-C5-C6 178°; C8-C9-C10-C11 82°; C9-C10-C11-Cl12 67°, 0.48
- 5: C1-C2-C5-C6 179°; C8-C9-C10-C11 -102°; C9-C10-C11-Cl12 66°, 0.64

**CC(C)(C)c1cccc(CCF)c1**

- 1: C1-C2-C5-C6 -1°; C8-C9-C10-C11 -90°; C9-C10-C11-F12 180°, 0.00
- 2: C1-C2-C5-C6 178°; C8-C9-C10-C11 90°; C9-C10-C11-F12 180°, 0.03
- 3: C1-C2-C5-C6 -2°; C8-C9-C10-C11 -97°; C9-C10-C11-F12 -66°, 0.36
- 4: C1-C2-C5-C6 -2°; C8-C9-C10-C11 83°; C9-C10-C11-F12 -66°, 0.56

**CC(C)(C)c1cccc(CCN)c1**

- 1: C1-C2-C5-C6 119°; C8-C9-C10-C11 -80°; C9-C10-C11-N12 -64°; C10-C11-N12-H30 64°, 0.00
- 2: C1-C2-C5-C6 180°; C8-C9-C10-C11 -78°; C9-C10-C11-N12 -62°; C10-C11-N12-H30 -62°, 0.46
- 3: C1-C2-C5-C6 179°; C8-C9-C10-C11 -91°; C9-C10-C11-N12 -180°; C10-C11-N12-H30 58°, 1.00
- 4: C1-C2-C5-C6 -120°; C8-C9-C10-C11 -97°; C9-C10-C11-N12 178°; C10-C11-N12-H30 -178°, 1.10
- 5: C1-C2-C5-C6 -59°; C8-C9-C10-C11 90°; C9-C10-C11-N12 -178°; C10-C11-N12-H30 178°, 1.10